Calculated vibrations of COC[C@@H](C)[C@@]1(N)c2cccc(CO)c2NC[C@@H]1/C=N\O, C15H23N3O3 (gas phase, harmonic):

Frequencies (harmonic, cm-1): 33, 46, 62, 64, 100, 120, 137, 144, 148, 164, 188, 207, 210, 220, 243, 250, 266, 289, 313, 315, 324, 343, 357, 371, 397, 404, 423, 440, 495, 502, 526, 545, 556, 582, 599, 606, 644, 671, 720, 760, 771, 797, 843, 857, 896, 904, 921, 926, 931, 951, 963, 974, 980, 991, 1010, 1034, 1054, 1091, 1098, 1104, 1122, 1135, 1146, 1154, 1180, 1185, 1198, 1200, 1212, 1237, 1244, 1259, 1266, 1280, 1293, 1299, 1318, 1325, 1330, 1345, 1362, 1370, 1385, 1392, 1406, 1418, 1421, 1433, 1474, 1483, 1500, 1500, 1507, 1508, 1513, 1514, 1520, 1535, 1551, 1647, 1649, 1658, 1706, 2982, 2991, 3002, 3025, 3039, 3039, 3045, 3066, 3093, 3099, 3104, 3118, 3136, 3140, 3169, 3174, 3195, 3206, 3500, 3557, 3594, 3828, 3845
Zero-point energy: 237.3 kcal/mol
Entropy at 298.15 K (vibrations below 60 cm^-1 counted as 60): 614.6 J/(mol K)
Rotational constants (GHz): 0.561, 0.215, 0.178